Electron affinities of radicals (computed, gas phase, 298.15 K, ±0.4 kcal/mol):

radical: anion; electron affinity (kcal/mol)
CSC1CN([O])CCO1: CSC1CN([O-])CCO1; 20.6
C[C](O)C(N)=O: C[C-](O)C(N)=O; 21.7
CC[CH]C(=O)O: CC[CH-]C(=O)O; 38.2
CCC(=O)NC[S]: CCC(=O)NC[S-]; 58.1
CC([O])C(N)=O: CC([O-])C(N)=O; 59.4
CCC(=O)[N]CS: CCC(=O)[N-]CS; 69.6
CC(O)C([NH])=O: CC(O)C([NH-])=O; 75.7
CCCC([O])=O: CCCC(=O)[O-]; 77.1